Calculated bonds broken and formed (isolated molecules, 298.15 K, bond dissociation enthalpies in kcal/mol, machine-learned potential, ±0.4 kcal/mol)

C=CCC(C#N)P(C)C + N → C=CCC(N)C#N + CPC
Broken: C-P in C=CCC(C#N)P(C)C 66.8, N-H in N 107.2
Formed: C-N in C=CCC(N)C#N 79.2, P-H in CPC 80.1
ΔH = 174.0 - 159.3 = 14.7 kcal/mol

O=C(S)CF + S → O=C(S)S + CF
Broken: C-C in O=C(S)CF 79.9, S-H in S 90.9
Formed: C-S in O=C(S)S 68.3, C-H in CF 101.0
ΔH = 170.8 - 169.3 = 1.5 kcal/mol

CCC1CN1 + [H][H] → C + CC1CN1
Broken: C-C in CCC1CN1 86.9, H-H in [H][H] 104.1
Formed: C-H in C 104.7, C-H in CC1CN1 98.6
ΔH = 191.0 - 203.3 = -12.3 kcal/mol